Calculated conformers (gas phase, atoms numbered as in the SMILES, hydrogens last, ±0.4 kJ/mol)

O=C(CC1CC1)OO[N+](=O)[O-]:

{"conformer": "1", "shape": "O1-C2-C3-C4 -73°; C2-C3-C4-C5 -151°; O1-C2-O7-O8 -2°; C2-O7-O8-N9 81°; O7-O8-N9-O10 0°", "relative_energy_kj_per_mol": 0.00}
{"conformer": "2", "shape": "O1-C2-C3-C4 25°; C2-C3-C4-C5 155°; O1-C2-O7-O8 6°; C2-O7-O8-N9 -82°; O7-O8-N9-O10 0°", "relative_energy_kj_per_mol": 0.49}
{"conformer": "3", "shape": "O1-C2-C3-C4 19°; C2-C3-C4-C5 155°; O1-C2-O7-O8 -2°; C2-O7-O8-N9 81°; O7-O8-N9-O10 0°", "relative_energy_kj_per_mol": 0.64}
{"conformer": "4", "shape": "O1-C2-C3-C4 94°; C2-C3-C4-C5 -144°; O1-C2-O7-O8 1°; C2-O7-O8-N9 -80°; O7-O8-N9-O10 0°", "relative_energy_kj_per_mol": 0.82}
{"conformer": "5", "shape": "O1-C2-C3-C4 -5°; C2-C3-C4-C5 -154°; O1-C2-O7-O8 -5°; C2-O7-O8-N9 82°; O7-O8-N9-O10 179°", "relative_energy_kj_per_mol": 0.84}

CC#CC[C@@H](CN)C(=O)OC:

{"conformer": "1", "shape": "C3-C4-C5-C6 -66°; C4-C5-C6-N7 -172°; C5-C6-N7-H20 -75°; C4-C5-C8-O9 -121°; C5-C8-O10-C11 -180°", "relative_energy_kj_per_mol": 0.00}
{"conformer": "2", "shape": "C3-C4-C5-C6 53°; C4-C5-C6-N7 53°; C5-C6-N7-H20 -69°; C4-C5-C8-O9 -40°; C5-C8-O10-C11 176°", "relative_energy_kj_per_mol": 1.23}
{"conformer": "3", "shape": "C3-C4-C5-C6 -67°; C4-C5-C6-N7 -63°; C5-C6-N7-H20 -78°; C4-C5-C8-O9 -121°; C5-C8-O10-C11 -178°", "relative_energy_kj_per_mol": 4.36}
{"conformer": "4", "shape": "C3-C4-C5-C6 66°; C4-C5-C6-N7 -167°; C5-C6-N7-H20 -51°; C4-C5-C8-O9 -23°; C5-C8-O10-C11 178°", "relative_energy_kj_per_mol": 5.50}
{"conformer": "5", "shape": "C3-C4-C5-C6 -53°; C4-C5-C6-N7 -54°; C5-C6-N7-H20 79°; C4-C5-C8-O9 22°; C5-C8-O10-C11 -178°", "relative_energy_kj_per_mol": 6.22}

C#C[C@@]12ON[C@@H]([N+](=O)[O-])[C@@H]1NCC[C@]2(NC)C(N)=O:

{"conformer": "1", "shape": "N5-C6-N7-O8 -12°; C13-C14-N15-C16 -64°; C13-C14-C17-N18 -177°; C14-C17-N18-H33 175°; C2 on C3 equatorial; O4 on C3 axial; C6 on C10 equatorial; N15 on C14 axial; C17 on C14 equatorial; hydrogen bond N5-H···O8 2.12 Å", "relative_energy_kj_per_mol": 0.00}
{"conformer": "2", "shape": "N5-C6-N7-O8 -136°; C13-C14-N15-C16 170°; C13-C14-C17-N18 88°; C14-C17-N18-H33 8°; hydrogen bond N11-H···O19 1.95 Å", "relative_energy_kj_per_mol": 4.92}
{"conformer": "3", "shape": "N5-C6-N7-O8 -135°; C13-C14-N15-C16 -46°; C13-C14-C17-N18 143°; C14-C17-N18-H33 170°; hydrogen bond N11-H···O19 1.96 Å", "relative_energy_kj_per_mol": 8.27}
{"conformer": "4", "shape": "N5-C6-N7-O8 43°; C13-C14-N15-C16 172°; C13-C14-C17-N18 92°; C14-C17-N18-H33 -175°", "relative_energy_kj_per_mol": 8.61}
{"conformer": "5", "shape": "N5-C6-N7-O8 171°; C13-C14-N15-C16 -177°; C13-C14-C17-N18 -125°; C14-C17-N18-H33 -173°; hydrogen bond N18-H···O4 1.95 Å", "relative_energy_kj_per_mol": 12.11}

C#C[C@@]12ON[C@@H]([N+](=O)[O-])[C@H]1NCC[C@@]2(NC)C(N)=O:

{"conformer": "1", "shape": "N5-C6-N7-O8 -14°; C13-C14-N15-C16 53°; C13-C14-C17-N18 -174°; C14-C17-N18-H33 4°; C2 on C3 axial; O4 on C3 equatorial; C6 on C10 equatorial; N15 on C14 axial; C17 on C14 equatorial; hydrogen bond N5-H···O8 2.10 Å", "relative_energy_kj_per_mol": 0.00}
{"conformer": "2", "shape": "N5-C6-N7-O8 176°; C13-C14-N15-C16 65°; C13-C14-C17-N18 21°; C14-C17-N18-H33 168°; hydrogen bond N5-H···O9 2.13 Å; hydrogen bond N11-H···O8 2.11 Å", "relative_energy_kj_per_mol": 22.09}
{"conformer": "3", "shape": "N5-C6-N7-O8 -6°; C13-C14-N15-C16 159°; C13-C14-C17-N18 157°; C14-C17-N18-H33 180°; hydrogen bond N5-H···O8 2.10 Å; hydrogen bond N11-H···O9 2.11 Å", "relative_energy_kj_per_mol": 23.13}

C#C[C@@]12ON[C@H]([N+](=O)[O-])[C@@H]1NCC[C@@]2(NC)C(N)=O:

{"conformer": "1", "shape": "N5-C6-N7-O8 -1°; C13-C14-N15-C16 -170°; C13-C14-C17-N18 -91°; C14-C17-N18-H33 -4°; C2 on C3 equatorial; O4 on C3 axial; C6 on C10 equatorial; N15 on C14 equatorial; C17 on C14 axial; hydrogen bond N5-H···O8 2.10 Å", "relative_energy_kj_per_mol": 0.00}
{"conformer": "2", "shape": "N5-C6-N7-O8 -5°; C13-C14-N15-C16 -38°; C13-C14-C17-N18 -96°; C14-C17-N18-H33 -11°; C2 on C3 equatorial; O4 on C3 axial; C6 on C10 equatorial; N15 on C14 equatorial; C17 on C14 axial", "relative_energy_kj_per_mol": 7.14}
{"conformer": "3", "shape": "N5-C6-N7-O8 -13°; C13-C14-N15-C16 75°; C13-C14-C17-N18 173°; C14-C17-N18-H33 -176°; hydrogen bond N5-H···N15 2.08 Å; hydrogen bond N15-H···N11 2.21 Å; hydrogen bond N18-H···O4 2.03 Å", "relative_energy_kj_per_mol": 8.91}
{"conformer": "4", "shape": "N5-C6-N7-O8 154°; C13-C14-N15-C16 55°; C13-C14-C17-N18 173°; C14-C17-N18-H33 -174°; hydrogen bond N11-H···N15 2.30 Å; hydrogen bond N18-H···O4 2.14 Å", "relative_energy_kj_per_mol": 13.56}
{"conformer": "5", "shape": "N5-C6-N7-O8 -178°; C13-C14-N15-C16 63°; C13-C14-C17-N18 176°; C14-C17-N18-H33 -17°; C2 on C3 axial; O4 on C3 equatorial; C6 on C10 axial; N15 on C14 axial; C17 on C14 equatorial; hydrogen bond N18-H···O4 2.11 Å", "relative_energy_kj_per_mol": 22.28}

C[Si](C)(C)c1cc2c(COC3CCCC3)cccc2c(C#N)n1:

{"conformer": "1", "shape": "C1-Si2-C5-C6 7°; C7-C8-C9-O10 72°; C8-C9-O10-C11 -176°; C9-O10-C11-C12 83°", "relative_energy_kj_per_mol": 0.00}
{"conformer": "2", "shape": "C1-Si2-C5-C6 161°; C7-C8-C9-O10 65°; C8-C9-O10-C11 -178°; C9-O10-C11-C12 79°", "relative_energy_kj_per_mol": 1.77}
{"conformer": "3", "shape": "C1-Si2-C5-C6 0°; C7-C8-C9-O10 -64°; C8-C9-O10-C11 163°; C9-O10-C11-C12 -176°", "relative_energy_kj_per_mol": 2.15}
{"conformer": "4", "shape": "C1-Si2-C5-C6 120°; C7-C8-C9-O10 58°; C8-C9-O10-C11 59°; C9-O10-C11-C12 -179°", "relative_energy_kj_per_mol": 2.82}
{"conformer": "5", "shape": "C1-Si2-C5-C6 -1°; C7-C8-C9-O10 -178°; C8-C9-O10-C11 -174°; C9-O10-C11-C12 -68°", "relative_energy_kj_per_mol": 7.14}